## Enthalpies of isomers (calculated, gas phase, 298.15 K, ±1.2 kJ/mol)

### C20H31ClN2O

isomer: ΔH relative to the lowest isomer listed (kJ/mol)
O[C@@H](c1cccnc1)N1C[C@H](CC2CCCCC2)CCCC[C@H]1Cl: 11.5
O[C@@H](c1cccnc1)N1C[C@H](CC2CCCCC2)CCCC[C@@H]1Cl: 0.0
O[C@@H](c1cccnc1)N1C[C@@H](CC2CCCCC2)CCCC[C@@H]1Cl: 9.7

### C9H21NSi

CC(C)(C)[C@@H]1C[N@@]1[Si](C)(C)C: 0.1
CC(C)(C)[C@@H]1C[N@]1[Si](C)(C)C: 0.0

### C7H9BrO

C=CO[C@@H](C=C)/C=C\Br: 0.0
C=CO[C@@H](C=C)/C=C/Br: 4.5

### C4H5BO3

C#CCC(=O)B(O)O: 158.3
O=C=C/C=C/B(O)O: 72.4
C#C[C@@H]1O[C@@H]1B(O)O: 245.4
OB(O)c1ccoc1: 8.7
OB(O)c1ccco1: 0.0